Reaction enthalpies from bond strengths (calculated, gas phase, 298.15 K, bond dissociation enthalpies in kcal/mol, from a machine-learned potential, ±0.5 kcal/mol):

CCOCC=O + BrBr → CCOCBr + O=CBr; broken C-C in CCOCC=O 78.4, Br-Br in BrBr 46.0; formed C-Br in CCOCBr 69.4, C-Br in O=CBr 67.7; ΔH 124.4 - 137.1 = -12.7 kcal/mol

CCOCCN + ClCl → NCCl + CCOCCl; broken C-C in CCOCCN 80.2, Cl-Cl in ClCl 57.8; formed C-Cl in NCCl 81.9, C-Cl in CCOCCl 83.5; ΔH 138.0 - 165.4 = -27.4 kcal/mol

CCOCCO + F → CCOCF + CO; broken C-C in CCOCCO 85.1, F-H in F 136.3; formed C-F in CCOCF 115.9, C-H in CO 96.0; ΔH 221.4 - 211.9 = 9.5 kcal/mol

CCOCOC(F)(F)F + F → FCOCOC(F)(F)F + C; broken C-C in CCOCOC(F)(F)F 89.6, F-H in F 136.3; formed C-F in FCOCOC(F)(F)F 116.4, C-H in C 104.7; ΔH 225.9 - 221.1 = 4.8 kcal/mol

CCOCS(C)(=O)=O + [H][H] → CC + CS(=O)(=O)CO; broken C-O in CCOCS(C)(=O)=O 88.8, H-H in [H][H] 104.1; formed C-H in CC 101.0, O-H in CS(=O)(=O)CO 109.6; ΔH 192.9 - 210.6 = -17.7 kcal/mol

CCOCSC + F → CCOCF + CS; broken C-S in CCOCSC 71.0, F-H in F 136.3; formed C-F in CCOCF 115.9, S-H in CS 86.1; ΔH 207.3 - 202.0 = 5.3 kcal/mol